## Vibrations of Nc1cncc([C@H](O/C=N\c2cn[nH]c2)C2(N)CCCCC2)c1, C16H22N6O (calculated, gas phase, harmonic)

Vibrational wavenumbers, cm⁻¹: 9, 29, 39, 57, 58, 70, 77, 115, 156, 197, 216, 225, 239, 244, 254, 266, 285, 288, 309, 322, 356, 382, 402, 412, 451, 481, 493, 500, 515, 542, 547, 576, 623, 634, 654, 670, 676, 701, 728, 772, 785, 795, 807, 811, 854, 867, 881, 884, 898, 922, 926, 928, 938, 942, 954, 965, 1010, 1012, 1030, 1035, 1049, 1057, 1074, 1076, 1105, 1108, 1112, 1123, 1153, 1162, 1183, 1196, 1210, 1217, 1227, 1274, 1286, 1295, 1303, 1312, 1319, 1338, 1358, 1360, 1369, 1379, 1384, 1390, 1394, 1398, 1404, 1411, 1433, 1479, 1481, 1488, 1488, 1494, 1502, 1507, 1510, 1587, 1623, 1646, 1658, 1669, 1722, 3012, 3013, 3015, 3023, 3042, 3044, 3070, 3077, 3079, 3090, 3095, 3150, 3151, 3165, 3171, 3262, 3292, 3485, 3566, 3571, 3668, 3686
Zero-point energy: 998 kJ/mol
Entropy at 298.15 K (vibrations below 60 cm^-1 counted as 60): 622.3 J/(mol K)
Rotational constants (GHz): 0.294, 0.209, 0.141